**Calculated reaction enthalpies from bond strengths (gas phase, 298.15 K, bond dissociation enthalpies in kJ/mol, from a machine-learned potential, ±2 kJ/mol)**

C#CCC(O)C(O)C=O + bromine, BrBr -> C#CCC(O)Br + O=CC(O)Br; broken C-C in C#CCC(O)C(O)C=O 291.0, Br-Br in bromine, BrBr 192.5; formed C-Br in C#CCC(O)Br 289.1, C-Br in O=CC(O)Br 216.2; ΔH 483.5 - 505.3 = -21.8 kJ/mol

NNc1cc2cncnc2cc1Sc1ccccc1 + hydrogen chloride, Cl -> NNc1cc2cncnc2cc1Sc1ccccc1Cl + hydrogen, [H][H]; broken C-H in NNc1cc2cncnc2cc1Sc1ccccc1 474.2, Cl-H in hydrogen chloride, Cl 431.1; formed C-Cl in NNc1cc2cncnc2cc1Sc1ccccc1Cl 406.2, H-H in hydrogen, [H][H] 435.4; ΔH 905.3 - 841.6 = 63.7 kJ/mol

NCC(N)C(=O)NCCO + chloromethane, CCl -> CCC(N)C(=O)NCCO + NCl; broken C-N in NCC(N)C(=O)NCCO 373.5, C-Cl in chloromethane, CCl 349.7; formed C-C in CCC(N)C(=O)NCCO 369.5, N-Cl in NCl 256.4; ΔH 723.2 - 625.9 = 97.3 kJ/mol

CSCCCBr + water, O -> OCCBr + dimethyl sulfide, CSC; broken C-C in CSCCCBr 335.2, O-H in water, O 496.4; formed C-O in OCCBr 389.3, C-H in dimethyl sulfide, CSC 391.1; ΔH 831.6 - 780.4 = 51.2 kJ/mol